Deprotonation enthalpies (calculated, gas phase, 298.15 K, from a machine-learned potential, ±0.5 kcal/mol):

CC(=O)Oc1ccco1:

ion formed: atom, deprotonation enthalpy (kcal/mol)
[CH2-]C(=O)Oc1ccco1: C, 359.6

CC(=O)c1ccc(F)o1:

[CH2-]C(=O)c1ccc(F)o1: C, 359.8

CC(=O)c1ccc(N)o1:

CC(=O)c1ccc([NH-])o1: N, 344.5
[CH2-]C(=O)c1ccc(N)o1: C, 366.2